Distorted molecules, calculated positions (Å) and forces (eV/Å, ±0.009). Atoms in the order of the SMILES, hydrogens last

C/N=N/COC(F)(F)F

Energy above the relaxed shape: 1.760 eV

atom	x (Å)	y (Å)	z (Å)	Fx (eV/Å)	Fy (eV/Å)	Fz (eV/Å)
C1	1.142	2.460	-0.259	0.084	1.788	4.543
N2	0.736	1.211	0.516	-1.342	5.023	2.123
N3	0.846	0.194	-0.061	0.517	-3.156	-4.693
C4	0.371	-0.981	0.574	2.100	-1.879	3.694
O5	-0.191	-1.948	-0.264	-0.895	-0.451	-1.149
C6	-1.555	-1.798	-0.442	1.996	-3.747	-1.137
F7	-1.811	-0.634	-0.809	-1.189	3.602	-2.098
F8	-2.181	-2.010	0.641	-1.573	-0.781	2.975
F9	-2.051	-2.754	-1.331	1.438	1.703	0.843
H10	1.475	2.274	-1.235	0.573	-0.454	-1.272
H11	2.060	2.836	0.523	-2.510	-0.454	-2.567
H12	0.229	3.279	-0.268	2.381	-2.291	0.349
H13	1.349	-1.532	0.986	-2.083	1.228	-0.749
H14	-0.289	-0.753	1.459	0.501	-0.129	-0.862

Bond to hydrogen, length, relaxed length, force on H away from its neighbour:
C1–H10 1.048 1.088 1.447
C1–H11 1.263 1.089 -3.548
C1–H12 1.227 1.087 -3.305
C4–H13 1.196 1.085 -2.528
C4–H14 1.127 1.089 -0.996

Nc1cccc(F)c1

Energy above the relaxed shape: 1.342 eV

atom	x (Å)	y (Å)	z (Å)	Fx (eV/Å)	Fy (eV/Å)	Fz (eV/Å)
N1	1.537	-0.729	-1.711	-2.867	1.588	2.103
C2	0.627	-0.304	-0.626	0.984	2.043	-0.223
C3	-0.465	-1.056	-0.212	0.748	-4.386	-3.450
C4	-1.405	-0.667	0.651	-1.882	0.656	2.120
C5	-1.235	0.588	1.237	-6.605	-1.835	3.501
C6	-0.269	1.311	0.810	3.608	6.573	1.826
F7	-0.029	2.601	1.391	-0.995	-1.435	-0.448
C8	0.724	1.005	-0.002	2.389	-3.777	-4.422
H9	1.515	-1.709	-1.678	0.583	-1.390	-0.304
H10	2.433	-0.328	-1.580	0.844	0.021	0.081
H11	-0.649	-2.093	-0.714	0.601	1.862	0.826
H12	-2.282	-1.296	0.938	1.055	0.547	-0.409
H13	-2.008	0.995	2.031	1.849	-0.828	-1.804
H14	1.526	1.632	-0.374	-0.312	0.362	0.603

Bond to hydrogen, length, relaxed length, force on H away from its neighbour:
N1–H9 0.981 1.005 1.366
N1–H10 0.990 1.005 0.783
C3–H11 1.167 1.082 -2.105
C4–H12 1.117 1.081 -1.242
C5–H13 1.181 1.078 -2.710
C8–H14 1.084 1.082 -0.228